## Conformers (calculated, isolated molecules, atoms numbered as in the SMILES, hydrogens last, from a machine-learned potential, ±0.1 kcal/mol)

### C=C[C@@]12CC[C@H](C(F)F)[C@@H](F)[C@@H]1O[C@H](C[Si](C)(C)C)C2

conformer: shape | energy above the lowest (kcal/mol)
1: C1-C2-C3-C4 13°; C5-C6-C7-F8 177°; O13-C14-C15-Si16 56°; C14-C15-Si16-C17 161°; C2 on C3 axial; C20 on C3 equatorial; C7 on C6 axial; F11 on C10 axial; O13 on C12 axial | 0.00
2: C1-C2-C3-C4 11°; C5-C6-C7-F8 -57°; O13-C14-C15-Si16 46°; C14-C15-Si16-C17 39°; C2 on C3 equatorial; C20 on C3 axial; C7 on C6 equatorial; F11 on C10 equatorial; O13 on C12 equatorial | 0.17
3: C1-C2-C3-C4 105°; C5-C6-C7-F8 176°; O13-C14-C15-Si16 56°; C14-C15-Si16-C17 42°; C2 on C3 axial; C20 on C3 equatorial; C7 on C6 axial; F11 on C10 axial; O13 on C12 axial | 0.41
4: C1-C2-C3-C4 -120°; C5-C6-C7-F8 57°; O13-C14-C15-Si16 56°; C14-C15-Si16-C17 160°; C2 on C3 axial; C20 on C3 equatorial; C7 on C6 axial; F11 on C10 axial; O13 on C12 axial | 0.70
5: C1-C2-C3-C4 12°; C5-C6-C7-F8 58°; O13-C14-C15-Si16 166°; C14-C15-Si16-C17 -179°; C2 on C3 axial; C20 on C3 equatorial; C7 on C6 axial; F11 on C10 axial; O13 on C12 axial | 0.95

### C=C[C@@]12CC[C@@H](C)C[C@@]13NCC[C@H](F)C[C@@H]3CN[C@H](S)C2

1: C1-C2-C3-C4 113°; N18-C19-S20-H48 -68° | 0.00
2: C1-C2-C3-C4 90°; N18-C19-S20-H48 -63° | 0.61
3: C1-C2-C3-C4 113°; N18-C19-S20-H48 80° | 0.90
4: C1-C2-C3-C4 -119°; N18-C19-S20-H48 -167° | 1.39
5: C1-C2-C3-C4 105°; N18-C19-S20-H48 -69° | 1.51

### C=C[C@@]12CC[C@H](C)C[C@@]13NCC[C@H](F)C[C@@H]3CN[C@H](S)C2

1: C1-C2-C3-C4 104°; N18-C19-S20-H48 48°; C2 on C3 equatorial; C21 on C3 axial; C7 on C6 equatorial; N10 on C9 axial; C16 on C9 equatorial | 0.00
2: C1-C2-C3-C4 17°; N18-C19-S20-H48 -169°; C2 on C3 equatorial; C21 on C3 axial; C7 on C6 equatorial; N10 on C9 axial; C16 on C9 equatorial | 2.15
3: C1-C2-C3-C4 13°; N18-C19-S20-H48 -72°; C2 on C3 equatorial; C21 on C3 axial; C7 on C6 equatorial; N10 on C9 axial; C16 on C9 equatorial | 3.61
4: C1-C2-C3-C4 -114°; N18-C19-S20-H48 -169°; C2 on C3 equatorial; C21 on C3 axial; C7 on C6 equatorial; N10 on C9 axial; C16 on C9 equatorial | 4.05

### C=C[C@@]12CC[C@@H](CC(C)(C)C)C[C@H]1C[C@@H](COc1cnon1)CO2

1: C1-C2-C3-C4 87°; C5-C6-C7-C8 -138°; C6-C7-C8-C9 -174°; C14-C15-C16-O17 -63°; C15-C16-O17-C18 179°; C2 on C3 axial; O24 on C3 equatorial; C7 on C6 equatorial; C14 on C13 equatorial; C2 on C3 axial; C4 on C3 equatorial; C12 on C13 equatorial; C16 on C15 equatorial | 0.00
2: C1-C2-C3-C4 87°; C5-C6-C7-C8 -63°; C6-C7-C8-C9 -160°; C14-C15-C16-O17 -64°; C15-C16-O17-C18 178°; C2 on C3 axial; O24 on C3 equatorial; C7 on C6 equatorial; C14 on C13 equatorial; C2 on C3 axial; C4 on C3 equatorial; C12 on C13 equatorial; C16 on C15 equatorial | 0.76
3: C1-C2-C3-C4 85°; C5-C6-C7-C8 -98°; C6-C7-C8-C9 55°; C14-C15-C16-O17 -64°; C15-C16-O17-C18 101°; C2 on C3 axial; O24 on C3 equatorial; C7 on C6 equatorial; C14 on C13 equatorial; C2 on C3 axial; C4 on C3 equatorial; C12 on C13 equatorial; C16 on C15 equatorial | 1.09
4: C1-C2-C3-C4 88°; C5-C6-C7-C8 -64°; C6-C7-C8-C9 -42°; C14-C15-C16-O17 -61°; C15-C16-O17-C18 -79°; C2 on C3 axial; O24 on C3 equatorial; C7 on C6 equatorial; C14 on C13 equatorial; C2 on C3 axial; C4 on C3 equatorial; C12 on C13 equatorial; C16 on C15 equatorial | 1.12
5: C1-C2-C3-C4 -117°; C5-C6-C7-C8 -102°; C6-C7-C8-C9 55°; C14-C15-C16-O17 61°; C15-C16-O17-C18 -177°; C2 on C3 axial; O24 on C3 equatorial; C7 on C6 equatorial; C14 on C13 equatorial; C2 on C3 axial; C4 on C3 equatorial; C12 on C13 equatorial; C16 on C15 equatorial | 1.39

### C=C[C@@]12CC[C@H](CC(C)(C)C)C[C@@H]1C[C@H](COc1cnon1)CO2

1: C1-C2-C3-C4 -127°; C5-C6-C7-C8 99°; C6-C7-C8-C9 -56°; C14-C15-C16-O17 173°; C15-C16-O17-C18 176° | 0.00
2: C1-C2-C3-C4 107°; C5-C6-C7-C8 63°; C6-C7-C8-C9 160°; C14-C15-C16-O17 -64°; C15-C16-O17-C18 177° | 0.46
3: C1-C2-C3-C4 107°; C5-C6-C7-C8 175°; C6-C7-C8-C9 -41°; C14-C15-C16-O17 55°; C15-C16-O17-C18 77° | 0.99
4: C1-C2-C3-C4 107°; C5-C6-C7-C8 174°; C6-C7-C8-C9 -42°; C14-C15-C16-O17 171°; C15-C16-O17-C18 100° | 1.37

### C=C[C@@]12CC[C@@H](NS(=O)(=O)C3CCCCC3)CO[C@@H]1CC2

1: C1-C2-C3-C4 -125°; C5-C6-N7-S8 -87°; C6-N7-S8-O9 12°; N7-S8-C11-C12 -64°; S8 on C11 equatorial | 0.00
2: C1-C2-C3-C4 -124°; C5-C6-N7-S8 -87°; C6-N7-S8-O9 10°; N7-S8-C11-C12 61°; S8 on C11 equatorial | 0.18
3: C1-C2-C3-C4 21°; C5-C6-N7-S8 -88°; C6-N7-S8-O9 11°; N7-S8-C11-C12 -64°; S8 on C11 equatorial | 0.76
4: C1-C2-C3-C4 105°; C5-C6-N7-S8 -92°; C6-N7-S8-O9 24°; N7-S8-C11-C12 172°; S8 on C11 equatorial | 1.04
5: C1-C2-C3-C4 107°; C5-C6-N7-S8 -140°; C6-N7-S8-O9 -178°; N7-S8-C11-C12 61°; S8 on C11 equatorial | 1.41